## Computed bonds broken and formed (gas phase, 298.15 K, bond dissociation enthalpies in kJ/mol, ±2 kJ/mol)

C#CCCC[N+](=O)[O-] + OO -> C#CCO + O=[N+]([O-])CCO
Broken: C-C in C#CCCC[N+](=O)[O-] 335.6, O-O in OO 209.5
Formed: C-O in C#CCO 337.1, C-O in O=[N+]([O-])CCO 403.3
ΔH = 545.1 - 740.4 = -195.3 kJ/mol